Computed positions (Å), relaxed molecules. Atoms in the order of the SMILES, hydrogens last

**C[Si](C)(C)c1ccc(-c2ccco2)cc1**

Bonds of each atom but hydrogen, with their lengths:
C1: Si2 1.866, H16 1.090, H17 1.092, H18 1.091
Si2: C1 1.866, C3 1.869, C4 1.869, C5 1.873
C3: Si2 1.869, H19 1.091, H20 1.091, H21 1.091
C4: Si2 1.869, H22 1.091, H23 1.092, H24 1.090
C5: Si2 1.873, C6 1.404, C15 1.399
C6: C5 1.404, C7 1.386, H25 1.085
C7: C6 1.386, C8 1.399, H26 1.081
C8: C7 1.399, C9 1.456, C14 1.396
C9: C8 1.456, C10 1.363, O13 1.364
C10: C9 1.363, C11 1.429, H27 1.074
C11: C10 1.429, C12 1.354, H28 1.075
C12: C11 1.354, O13 1.360, H29 1.074
O13: C9 1.364, C12 1.360
C14: C8 1.396, C15 1.391, H30 1.080
C15: C5 1.399, C14 1.391, H31 1.083

Angles: C1–Si2–C3 110°, C1–Si2–C4 110°, C1–Si2–C5 109°, C3–Si2–C4 109°, C3–Si2–C5 109°, C4–Si2–C5 109°, Si2–C5–C6 121°, Si2–C5–C15 122°, C6–C5–C15 117°, C5–C6–C7 122°, C6–C7–C8 120°, C7–C8–C9 120°, C7–C8–C14 119°, C9–C8–C14 121°, C8–C9–C10 133°, C8–C9–O13 117°, C10–C9–O13 110°, C9–C10–C11 106°, C10–C11–C12 106°, C11–C12–O13 111°, C9–O13–C12 107°, C8–C14–C15 120°, C5–C15–C14 122°

atom  x (Å)   y (Å)   z (Å)
C1    3.417   -0.686  -1.620
Si2   2.768   0.147   -0.081
C3    3.449   -0.697  1.441
C4    3.273   1.946   -0.066
C5    0.899   0.033   -0.055
C6    0.164   0.590   1.004
C7    -1.219  0.519   1.048
C8    -1.928  -0.119  0.025
C9    -3.381  -0.192  0.076
C10   -4.306  0.254   0.972
C11   -5.584  -0.127  0.459
C12   -5.342  -0.773  -0.706
O13   -4.007  -0.824  -0.958
C14   -1.215  -0.678  -1.037
C15   0.173   -0.600  -1.069
H16   3.035   -0.211  -2.524
H17   4.507   -0.626  -1.649
H18   3.144   -1.742  -1.650
H19   4.539   -0.649  1.462
H20   3.155   -1.747  1.470
H21   3.078   -0.223  2.351
H22   4.359   2.046   -0.077
H23   2.902   2.451   0.828
H24   2.875   2.472   -0.934
H25   0.681   1.093   1.814
H26   -1.754  0.960   1.878
H27   -4.105  0.785   1.884
H28   -6.548  0.056   0.899
H29   -5.975  -1.235  -1.441
H30   -1.750  -1.173  -1.834
H31   0.696   -1.045  -1.906

**NC(=O)c1cc[nH]n1**

Bonds of each atom but hydrogen, with their lengths:
N1: C2 1.353, H9 1.003, H10 1.002
C2: N1 1.353, O3 1.218, C4 1.483
O3: C2 1.218
C4: C2 1.483, C5 1.408, N8 1.333
C5: C4 1.408, C6 1.373, H11 1.074
C6: C5 1.373, N7 1.354, H12 1.075
N7: C6 1.354, N8 1.337, H13 1.003
N8: C4 1.333, N7 1.337

Angles: N1–C2–O3 124°, N1–C2–C4 114°, O3–C2–C4 121°, C2–C4–C5 127°, C2–C4–N8 121°, C5–C4–N8 112°, C4–C5–C6 104°, C5–C6–N7 106°, C6–N7–N8 113°, C4–N8–N7 104°

atom  x (Å)   y (Å)   z (Å)
N1    -0.437  -1.073  -2.143
C2    -0.966  -0.157  -1.300
O3    -2.006  0.442   -1.509
C4    -0.171  0.078   -0.070
C5    -0.477  0.973   0.973
C6    0.555   0.820   1.866
N7    1.385   -0.111  1.338
N8    0.965   -0.580  0.159
H9    0.416   -1.544  -1.906
H10   -0.932  -1.292  -2.986
H11   -1.332  1.620   1.040
H12   0.762   1.287   2.812
H13   2.239   -0.464  1.728